Geometry and vibrations of CO[C@@H]1CCN[C@@]2([C@H](O)F)CCCC[C@@H]2[C@@H]1S(N)(=O)=O, C12H23FN2O4S (calculated, isolated molecules, Å, at the energy minimum):

Vibrational wavenumbers, cm⁻¹: 50, 57, 66, 88, 126, 132, 150, 161, 186, 205, 217, 224, 240, 254, 263, 278, 303, 322, 332, 337, 344, 372, 400, 405, 435, 442, 484, 500, 511, 550, 576, 596, 607, 661, 674, 694, 700, 771, 780, 786, 815, 844, 852, 874, 893, 914, 944, 949, 972, 977, 1012, 1031, 1048, 1082, 1085, 1099, 1106, 1116, 1128, 1142, 1171, 1180, 1183, 1186, 1192, 1202, 1218, 1225, 1253, 1272, 1286, 1302, 1309, 1319, 1326, 1349, 1354, 1357, 1372, 1378, 1380, 1388, 1395, 1396, 1399, 1404, 1418, 1428, 1479, 1481, 1490, 1494, 1496, 1499, 1506, 1512, 1513, 1521, 1555, 1574, 2978, 2999, 3004, 3007, 3024, 3035, 3042, 3048, 3049, 3055, 3065, 3072, 3077, 3080, 3092, 3094, 3110, 3124, 3143, 3523, 3553, 3638, 3640
Zero-point energy: 971 kJ/mol
Entropy at 298.15 K (vibrations below 60 cm^-1 counted as 60): 583.4 J/(mol K)
Rotational constants (GHz): 0.435, 0.325, 0.264

43
CO[C@@H]1CCN[C@@]2([C@H](O)F)CCCC[C@@H]2[C@@H]1S(N)(=O)=O C12H23FN2O4S
N 2.802 -1.136 2.195
C -1.670 -1.535 0.807
H 1.224 -1.271 -2.197
F -2.138 1.165 1.832
O 0.677 -2.238 2.722
C 1.920 -0.354 -0.422
H 0.924 -2.094 0.200
C -2.466 0.571 -1.069
H -4.399 -0.358 -0.977
H 2.441 -0.062 -2.472
H 0.915 1.549 -2.883
C 0.450 0.780 -2.266
N -0.214 1.479 -1.184
O 0.756 0.228 2.748
C -1.373 1.749 0.832
C 1.537 -0.267 -1.898
H 2.799 -1.003 -0.347
H -0.679 -1.168 -1.001
S 1.162 -1.016 2.164
H 4.258 0.743 -0.353
H 3.677 2.322 0.237
H -2.840 1.568 -1.305
H 0.227 1.630 1.869
H -1.961 2.566 0.415
H -1.821 -1.098 1.791
C 3.430 1.459 -0.376
H -2.829 -2.213 -0.861
H 0.473 1.931 -0.597
H -3.726 -2.164 0.646
H -3.846 0.277 0.562
O -0.258 2.317 1.383
O 2.258 0.890 0.170
H -0.301 0.307 -2.899
C -2.990 -1.625 0.049
H 3.074 -1.785 2.920
C -0.652 -0.716 -0.000
C -1.128 0.737 -0.318
C 0.811 -1.024 0.400
H -2.249 0.088 -2.027
H 3.278 1.790 -1.406
C -3.523 -0.251 -0.335
H -1.270 -2.538 0.965
H 3.237 -0.229 2.287